## Geometry and vibrations (computed, isolated molecules, Å, at the energy minimum)

### OB(O)C/C=C\[SiH3], C3H9BO2Si

16
OB(O)C/C=C\[SiH3] C3H9BO2Si
O -1.1983 -0.6593 -1.6599
B -1.4544 0.4891 -0.9735
O -2.2460 1.4331 -1.5484
C -0.8388 0.7829 0.4586
C -0.4167 -0.4589 1.1755
C 0.8095 -1.0065 1.1260
Si 2.2675 -0.2509 0.2497
H -0.6267 -1.2512 -1.1643
H -2.5308 1.1707 -2.4265
H -1.5619 1.3495 1.0456
H 0.0171 1.4492 0.3038
H -1.1964 -0.9730 1.7308
H 0.9572 -1.9386 1.6617
H 2.5262 1.1195 0.7371
H 2.0313 -0.1729 -1.2081
H 3.4610 -1.0825 0.4918

Harmonic vibrations (cm^-1): 40, 55, 68, 155, 179, 323, 374, 423, 464, 523, 590, 630, 632, 662, 728, 764, 813, 887, 950, 964, 970, 1000, 1023, 1034, 1056, 1145, 1208, 1253, 1364, 1392, 1446, 1466, 1638, 2236, 2244, 2262, 3020, 3092, 3122, 3147, 3826, 3856
Zero-point energy: 317 kJ/mol
Entropy at 298.15 K (vibrations below 60 cm^-1 counted as 60): 397.2 J/(mol K)
Rotational constants (GHz): 3.819, 1.086, 1.028

### OB(O)C/C=C/c1ccc(C(F)(F)F)cc1, C10H10BF3O2

26
OB(O)C/C=C/c1ccc(C(F)(F)F)cc1 C10H10BF3O2
O 3.4030 1.4414 -4.1710
B 2.4222 1.2078 -3.2600
O 1.5302 2.2023 -2.9863
C 2.3300 -0.2212 -2.5823
C 1.6315 -0.1948 -1.2619
C 0.3409 -0.5086 -1.0842
C -0.4040 -0.4517 0.1793
C -1.6646 -1.0496 0.2453
C -2.4085 -1.0365 1.4178
C -1.8972 -0.4112 2.5463
C -2.6651 -0.4220 3.8323
F -2.2597 -1.4109 4.6436
F -3.9757 -0.5956 3.6350
F -2.5116 0.7196 4.5140
C -0.6456 0.1989 2.4999
C 0.0895 0.1812 1.3271
H 3.3404 2.3220 -4.5472
H 0.8864 1.9349 -2.3259
H 3.3321 -0.6409 -2.4895
H 1.7845 -0.8673 -3.2771
H 2.2159 0.1444 -0.4128
H -0.2209 -0.8760 -1.9382
H -2.0649 -1.5354 -0.6346
H -3.3815 -1.5035 1.4514
H -0.2568 0.6967 3.3764
H 1.0497 0.6761 1.3027

Harmonic vibrations (cm^-1): 2, 17, 36, 42, 58, 110, 130, 203, 223, 226, 274, 350, 362, 404, 414, 417, 447, 465, 510, 553, 585, 590, 605, 636, 645, 664, 740, 767, 775, 826, 845, 850, 885, 897, 975, 990, 998, 1027, 1034, 1048, 1056, 1093, 1129, 1167, 1176, 1206, 1207, 1220, 1239, 1315, 1335, 1346, 1359, 1362, 1370, 1443, 1447, 1460, 1559, 1622, 1667, 1698, 3030, 3093, 3133, 3148, 3183, 3194, 3211, 3216, 3833, 3854
Zero-point energy: 502 kJ/mol
Entropy at 298.15 K (vibrations below 60 cm^-1 counted as 60): 520.9 J/(mol K)
Rotational constants (GHz): 1.803, 0.157, 0.155

### O/C=C/CC(F)(F)F, C4H5F3O

13
O/C=C/CC(F)(F)F C4H5F3O
O 2.2453 -1.3157 -1.3830
C 1.3792 -0.3462 -0.9972
C 0.6797 -0.3161 0.1358
C -0.2523 0.8071 0.4568
C -1.6897 0.3606 0.5431
F -2.1356 -0.1394 -0.6125
F -2.4926 1.3816 0.8697
F -1.8572 -0.5874 1.4761
H 2.2582 -2.0094 -0.7186
H 1.3161 0.4396 -1.7370
H 0.7690 -1.1231 0.8536
H -0.2042 1.5839 -0.3048
H -0.0159 1.2645 1.4179

Harmonic vibrations (cm^-1): 67, 71, 157, 278, 293, 357, 377, 446, 521, 542, 611, 664, 812, 859, 918, 971, 1075, 1143, 1151, 1184, 1258, 1297, 1322, 1348, 1385, 1427, 1476, 1734, 3066, 3122, 3164, 3203, 3826
Zero-point energy: 240 kJ/mol
Entropy at 298.15 K (vibrations below 60 cm^-1 counted as 60): 372.4 J/(mol K)
Rotational constants (GHz): 4.714, 0.965, 0.962

### O/C=C/CCc1ccccc1, C10H12O

23
O/C=C/CCc1ccccc1 C10H12O
O -2.2365 0.4247 3.4994
C -2.4189 0.5588 2.1548
C -1.6527 0.0368 1.1987
C -1.9162 0.2512 -0.2593
C -0.7868 1.0176 -0.9654
C 0.5259 0.2847 -0.9095
C 1.5260 0.6626 -0.0154
C 2.7203 -0.0480 0.0629
C 2.9301 -1.1513 -0.7555
C 1.9400 -1.5374 -1.6539
C 0.7498 -0.8242 -1.7277
H -1.4494 -0.1049 3.6497
H -3.2928 1.1577 1.9388
H -0.7852 -0.5554 1.4742
H -2.0461 -0.7124 -0.7592
H -2.8518 0.8003 -0.3813
H -0.6781 1.9979 -0.4996
H -1.0689 1.1800 -2.0075
H 1.3667 1.5216 0.6238
H 3.4856 0.2621 0.7606
H 3.8573 -1.7035 -0.6982
H 2.0969 -2.3908 -2.2987
H -0.0152 -1.1280 -2.4317

Harmonic vibrations (cm^-1): 33, 42, 94, 132, 178, 258, 303, 363, 411, 421, 446, 499, 533, 581, 629, 712, 760, 778, 823, 854, 861, 930, 960, 962, 988, 1004, 1014, 1019, 1050, 1096, 1110, 1139, 1167, 1177, 1199, 1214, 1236, 1286, 1328, 1337, 1352, 1366, 1370, 1416, 1486, 1487, 1496, 1533, 1632, 1654, 1726, 3024, 3038, 3074, 3091, 3139, 3166, 3172, 3185, 3194, 3200, 3206, 3825
Zero-point energy: 513 kJ/mol
Entropy at 298.15 K (vibrations below 60 cm^-1 counted as 60): 422.4 J/(mol K)
Rotational constants (GHz): 2.078, 0.568, 0.502

### O/C=C\CCc1ccccc1, C10H12O

23
O/C=C\CCc1ccccc1 C10H12O
O -1.8082 0.7328 -1.2146
C -2.3390 0.7990 0.0346
C -2.1894 -0.0889 1.0210
C -1.4230 -1.3750 0.9274
C 0.0583 -1.2492 1.3269
C 0.8166 -0.3851 0.3599
C 1.0763 0.9562 0.6369
C 1.7070 1.7676 -0.3001
C 2.0882 1.2479 -1.5314
C 1.8398 -0.0901 -1.8194
C 1.2087 -0.8981 -0.8796
H -1.0785 0.1038 -1.2235
H -2.9457 1.6845 0.1559
H -2.6723 0.1507 1.9584
H -1.4756 -1.7712 -0.0909
H -1.8987 -2.1172 1.5696
H 0.5034 -2.2455 1.3567
H 0.1275 -0.8291 2.3310
H 0.7709 1.3674 1.5897
H 1.8956 2.8067 -0.0702
H 2.5749 1.8790 -2.2611
H 2.1404 -0.5051 -2.7712
H 1.0227 -1.9412 -1.1059

Harmonic vibrations (cm^-1): 59, 66, 80, 142, 217, 257, 317, 358, 410, 421, 496, 536, 588, 629, 654, 713, 750, 766, 781, 858, 863, 919, 952, 962, 988, 1005, 1007, 1019, 1036, 1050, 1090, 1114, 1173, 1185, 1199, 1226, 1236, 1270, 1328, 1344, 1360, 1367, 1373, 1440, 1488, 1494, 1502, 1533, 1631, 1653, 1710, 3022, 3040, 3078, 3092, 3164, 3179, 3182, 3189, 3198, 3209, 3211, 3771
Zero-point energy: 514 kJ/mol
Entropy at 298.15 K (vibrations below 60 cm^-1 counted as 60): 416.1 J/(mol K)
Rotational constants (GHz): 1.763, 0.886, 0.772

### OC/C=C\Br, C3H5BrO

10
OC/C=C\Br C3H5BrO
O 0.8100 -1.7506 0.5334
C -0.2955 -0.8594 0.4607
C 0.1620 0.5611 0.3831
C -0.0947 1.4345 -0.5858
Br -1.1594 1.0642 -2.1000
H 1.2959 -1.6793 -0.2907
H -0.9456 -1.1006 -0.3805
H -0.8570 -1.0179 1.3799
H 0.8006 0.9043 1.1894
H 0.2837 2.4438 -0.5895

Harmonic vibrations (cm^-1): 43, 188, 252, 328, 467, 538, 677, 727, 940, 962, 1057, 1070, 1187, 1253, 1330, 1385, 1420, 1513, 1670, 3059, 3110, 3160, 3229, 3838
Zero-point energy: 200 kJ/mol
Entropy at 298.15 K (vibrations below 60 cm^-1 counted as 60): 336.0 J/(mol K)
Rotational constants (GHz): 8.575, 1.360, 1.235